## Geometry of CP(C)CNC(=O)[C@H](N)[C@H]1CO1, C7H15N2O2P (calculated, isolated molecules, Å, at the energy minimum)

Rotational constants (GHz): 1.771, 0.387, 0.369

27
CP(C)CNC(=O)[C@H](N)[C@H]1CO1 C7H15N2O2P
C -1.20 0.24 3.06
O 2.98 0.73 -2.69
H 3.06 0.33 -0.49
H -2.05 1.75 0.53
H -0.90 -1.95 1.20
O -0.93 -1.02 -1.67
H 1.57 -1.53 -1.41
H -2.50 0.38 -0.48
C -1.96 -1.92 1.45
C 1.64 0.28 -2.51
H 1.17 -0.16 -3.38
N 2.14 0.09 -0.13
P -2.51 -0.22 1.86
C -0.15 -0.39 -0.98
H -2.53 -2.30 0.61
H -0.20 0.02 2.69
N -0.51 0.46 0.00
H -1.36 -0.31 3.99
C -1.89 0.69 0.36
H 0.25 0.91 0.49
H 2.28 -0.60 0.59
H -2.14 -2.56 2.32
C 1.94 1.71 -2.52
H 1.98 2.24 -1.58
C 1.36 -0.47 -1.22
H -1.27 1.30 3.30
H 1.71 2.29 -3.40